# Bonds broken and formed, computed (isolated molecules, 298.15 K, bond dissociation enthalpies in kJ/mol, ±2 kJ/mol)

NC(=O)c1cc(C2CC2)on1 + ClCl → ClC1CC1 + NC(=O)c1cc(Cl)on1
Broken: C-C in NC(=O)c1cc(C2CC2)on1 510.8, Cl-Cl in ClCl 242.0
Formed: C-Cl in ClC1CC1 383.8, C-Cl in NC(=O)c1cc(Cl)on1 417.8
ΔH = 752.8 - 801.6 = -48.8 kJ/mol

O=Cc1csc(Cc2ccccc2)n1 + OO → Oc1csc(Cc2ccccc2)n1 + O=CO
Broken: C-C in O=Cc1csc(Cc2ccccc2)n1 420.0, O-O in OO 209.5
Formed: C-O in Oc1csc(Cc2ccccc2)n1 480.3, C-O in O=CO 456.8
ΔH = 629.5 - 937.1 = -307.6 kJ/mol